# Geometry and vibrations (calculated, isolated molecules, Å, at the energy minimum)

## C/C(=C/CCl)CC#N, C6H8ClN

16
C/C(=C/CCl)CC#N
N -0.3807 2.6240 2.0588
H 0.1008 1.5688 -2.0217
C 0.1716 0.2150 -0.3645
C 0.0808 -2.0903 0.6437
C 0.6297 -1.0354 -0.2504
H -0.4619 -1.6945 1.4947
C -0.6860 1.7840 1.3255
C 0.8134 1.2161 -1.2742
H 1.6703 0.7870 -1.7872
H 0.8660 -2.7457 1.0056
H -1.5468 -0.0753 0.9333
C -1.0399 0.7156 0.3865
Cl -1.0724 -3.1510 -0.2443
H -1.7597 1.1232 -0.3259
H 1.1469 2.0882 -0.7098
H 1.4679 -1.3300 -0.8701

Vibrational wavenumbers, cm⁻¹: 17, 32, 117, 146, 191, 296, 335, 365, 382, 439, 528, 582, 713, 802, 872, 913, 932, 968, 1032, 1071, 1117, 1167, 1223, 1281, 1287, 1321, 1388, 1425, 1468, 1490, 1500, 1516, 1730, 2296, 3033, 3059, 3095, 3108, 3129, 3138, 3160, 3175
Zero-point energy: 79.8 kcal/mol
Entropy at 298.15 K (vibrations below 60 cm^-1 counted as 60): 398.7 J/(mol K)
Rotational constants (GHz): 3.066, 0.807, 0.705

## C/C(=C\CCl)CC#N, C6H8ClN

16
C/C(=C\CCl)CC#N
C 1.7236 -1.0481 -1.0704
C -0.9887 1.4339 0.1568
H -2.0126 1.3054 -0.2007
H -0.7379 -0.8438 1.8212
H 1.1516 1.0442 -1.2930
N -1.1094 2.1665 2.6714
C -0.7816 -1.0251 0.7463
H -0.5308 2.2325 -0.4239
H -0.2617 -1.9531 0.5325
Cl 1.5388 -1.5661 -2.7827
H 2.7745 -0.8031 -0.9499
H -1.8330 -1.1609 0.4875
C -1.0599 1.8564 1.5588
C -0.2196 0.1424 -0.0036
C 0.8606 0.1288 -0.7910
H 1.4862 -1.9099 -0.4592

Vibrational wavenumbers, cm⁻¹: 31, 54, 88, 144, 154, 294, 331, 367, 379, 459, 476, 605, 730, 785, 880, 928, 942, 949, 1032, 1066, 1123, 1171, 1234, 1254, 1285, 1333, 1394, 1435, 1467, 1489, 1492, 1510, 1731, 2296, 3039, 3050, 3098, 3105, 3115, 3153, 3158, 3180
Zero-point energy: 79.8 kcal/mol
Entropy at 298.15 K (vibrations below 60 cm^-1 counted as 60): 402.5 J/(mol K)
Rotational constants (GHz): 5.264, 0.631, 0.609

## C/C(=C\CCl)c1ccc(C#N)cc1, C11H10ClN

23
C/C(=C\CCl)c1ccc(C#N)cc1
H 3.7632 -0.4067 -1.8423
C 3.3957 0.2146 -1.0310
H 1.2395 0.3126 2.2908
H -2.9878 -1.5687 1.4915
C 1.1947 -0.0235 0.1781
H -0.5352 -1.5070 1.6499
H 1.7530 -1.3003 1.8207
H 2.8321 0.0682 1.5843
H -0.4102 1.4670 -1.4316
C -2.4185 -0.9130 0.8492
H 3.8975 -0.0648 -0.1131
C -3.0809 -0.1013 -0.0714
C 1.9143 0.1667 -0.9391
C -2.3493 0.7531 -0.8988
C 1.7941 -0.2470 1.5388
C -4.5114 -0.1362 -0.1610
N -5.6668 -0.1665 -0.2367
C -0.9674 0.7812 -0.8096
C -1.0349 -0.8720 0.9330
H 1.3940 0.2999 -1.8796
Cl 3.9365 1.8879 -1.4219
H -2.8672 1.3958 -1.5955
C -0.2852 -0.0402 0.0952

Vibrational wavenumbers, cm⁻¹: 27, 49, 64, 72, 134, 145, 172, 231, 288, 329, 336, 409, 434, 474, 516, 522, 554, 573, 656, 671, 719, 748, 800, 849, 855, 900, 926, 968, 978, 993, 1038, 1058, 1086, 1123, 1136, 1194, 1204, 1227, 1280, 1302, 1313, 1338, 1380, 1419, 1442, 1489, 1494, 1515, 1547, 1601, 1657, 1701, 2280, 3042, 3104, 3106, 3147, 3165, 3181, 3196, 3198, 3212, 3213
Zero-point energy: 112.6 kcal/mol
Entropy at 298.15 K (vibrations below 60 cm^-1 counted as 60): 472.3 J/(mol K)
Rotational constants (GHz): 2.047, 0.264, 0.239

## C/C(=C/CCl)c1ccc(N)cc1, C10H12ClN

24
C/C(=C/CCl)c1ccc(N)cc1
C -1.3683 -0.4687 -2.1399
H 1.8215 -1.9260 1.6406
H -2.8947 -1.9012 -1.7135
H 0.8374 1.8066 -2.3960
H -0.7176 1.7656 -3.2471
C -0.0046 0.2792 -0.1995
H 1.8778 0.6679 4.1254
N 1.6617 -0.1905 3.6471
H -0.6523 2.1944 0.5338
C 0.4422 1.1394 2.0266
H -1.7086 -0.2868 -3.1526
H -0.5619 2.5967 -1.6971
H -1.6629 -1.7508 -0.4423
C -0.1124 1.2858 0.7642
C 0.7058 -0.8743 0.1439
H 2.4253 -0.8434 3.7035
H 0.3272 1.9258 2.7614
C -0.2427 1.7249 -2.2690
Cl -0.9918 -3.1659 -2.2011
C -1.8422 -1.7273 -1.5113
H 0.8295 -1.6598 -0.5899
C 1.1468 -0.0188 2.3616
C -0.5882 0.4511 -1.5506
C 1.2728 -1.0239 1.4017

Vibrational wavenumbers, cm⁻¹: 47, 57, 90, 115, 178, 192, 215, 270, 285, 346, 376, 395, 419, 462, 505, 563, 581, 622, 654, 689, 706, 747, 833, 840, 849, 869, 903, 960, 984, 1021, 1032, 1063, 1090, 1100, 1124, 1148, 1197, 1205, 1269, 1289, 1309, 1318, 1358, 1399, 1416, 1462, 1487, 1492, 1498, 1559, 1623, 1656, 1674, 1700, 3034, 3098, 3099, 3128, 3155, 3170, 3171, 3172, 3189, 3191, 3568, 3671
Zero-point energy: 124.2 kcal/mol
Entropy at 298.15 K (vibrations below 60 cm^-1 counted as 60): 454.4 J/(mol K)
Rotational constants (GHz): 1.251, 0.476, 0.368

## C/C(=C\CCl)c1ccc(N)cc1, C10H12ClN

24
C/C(=C\CCl)c1ccc(N)cc1
C -1.0130 0.4832 2.0163
C 0.5443 -1.2489 0.1936
Cl -3.0821 -0.1988 3.6311
C -0.9779 0.6888 0.6888
H 3.1516 -1.5190 -3.3764
H -2.8225 1.8108 0.5447
C 0.5746 0.6322 -1.2780
H -2.6235 1.8279 2.5297
N 3.0907 -1.8224 -2.4188
C 1.5646 0.0268 -2.0394
C 0.0537 0.0194 -0.1351
C -1.9831 1.0741 2.9707
C 1.5276 -1.8635 -0.5641
H 1.9612 0.5342 -2.9094
C 2.0574 -1.2308 -1.6910
H 1.8835 -2.8481 -0.2880
H 0.1302 -1.7761 1.0420
H -0.2706 -0.1668 2.4624
C -1.9299 1.6001 -0.0370
H 0.2164 1.6078 -1.5769
H -1.4546 2.5531 -0.2754
H -2.2388 1.1476 -0.9781
H 3.1231 -2.8257 -2.3499
H -1.4830 1.4942 3.8384

Vibrational wavenumbers, cm⁻¹: 29, 54, 67, 91, 145, 192, 232, 285, 315, 333, 376, 388, 417, 469, 502, 550, 554, 624, 652, 700, 715, 745, 828, 834, 850, 890, 922, 956, 968, 975, 1031, 1056, 1084, 1097, 1125, 1149, 1196, 1205, 1278, 1309, 1314, 1316, 1359, 1378, 1419, 1466, 1489, 1493, 1515, 1559, 1624, 1656, 1673, 1697, 3040, 3102, 3104, 3144, 3164, 3170, 3172, 3180, 3193, 3195, 3567, 3670
Zero-point energy: 124.2 kcal/mol
Entropy at 298.15 K (vibrations below 60 cm^-1 counted as 60): 459.6 J/(mol K)
Rotational constants (GHz): 2.151, 0.323, 0.289

## C/C(=C\CF)C(N)=O, C5H8FNO

16
C/C(=C\CF)C(N)=O
F -0.6432 -0.6451 3.0090
H 1.7678 1.7058 0.4808
H -1.7274 0.8476 -1.4263
C -1.3390 -0.1245 -1.1244
C -0.0513 0.0425 -0.3785
C -0.6998 -1.1904 1.7292
H 1.2209 -0.2993 1.2501
H -1.1551 -0.6841 -2.0396
O 1.0422 0.6683 -2.3864
C 1.0168 0.7373 -1.1719
H 2.6060 1.9701 -0.9981
C 0.2250 -0.4296 0.8435
N 1.9582 1.4218 -0.4611
H -1.7339 -1.1479 1.3998
H -0.3921 -2.2331 1.8145
H -2.0952 -0.6393 -0.5406

Vibrational wavenumbers, cm⁻¹: 47, 62, 100, 133, 211, 303, 316, 366, 392, 466, 531, 562, 615, 742, 781, 891, 978, 1020, 1043, 1064, 1100, 1126, 1195, 1272, 1350, 1393, 1424, 1433, 1482, 1494, 1517, 1624, 1714, 1759, 3056, 3062, 3120, 3133, 3160, 3168, 3601, 3736
Zero-point energy: 80.8 kcal/mol
Entropy at 298.15 K (vibrations below 60 cm^-1 counted as 60): 396.1 J/(mol K)
Rotational constants (GHz): 3.838, 1.093, 0.891